Reaction thermochemistry, computed (gas phase, 298.15 K, ±3 to 5 kJ/mol)

reaction                                                                                                   reaction enthalpy (kJ/mol)  ΔG (kJ/mol)
CC(=O)NCP(C)N(O)c1ccnnc1C + ClCl → CC(=O)NC(Cl)P(C)N(O)c1ccnnc1C + Cl                                      -114                        -119
CC(=O)NCP(C)c1cc(CCl)c2c(P(C)C)ccc(Cl)c2c1C + ClCl → CC(=O)NCP(C)c1c(Cl)c(CCl)c2c(P(C)C)ccc(Cl)c2c1C + Cl  -81                         -83
CC(=O)NCSC1CCC1 + [H][H] → CCC(C)SCNC(C)=O                                                                 -142                        -110
CC(=O)NCSc1cccc([Si](C)(C)C)c1C(C)C + C → CC + CC(C)c1c(SCNC=O)cccc1[Si](C)(C)C                            40                          36
CC(=O)NCc1cccc(C(CN)C(CF)n2cnnn2)c1 + ClCl → CC(=O)NCc1cccc(C(CN)C(Cl)(CF)n2cnnn2)c1 + Cl                  -92                         -88